Calculated proton affinities (isolated molecules, 298.15 K, from a machine-learned potential, ±0.02 eV)

NC(CO)CF

ion formed: atom | proton affinity (eV)
[NH3+]C(CO)CF: N | 9.483

NC(CS)CC1CC1

[NH3+]C(CS)CC1CC1: N | 9.713

NC(CS)CC=O

[NH3+]C(CS)CC=O: N | 9.675

NC(CS)CCO

[NH3+]C(CS)CCO: N | 9.905
NC(C[SH2+])CCO: S | 8.621

NC(CS)C[N+](=O)[O-]

[NH3+]C(CS)C[N+](=O)[O-]: N | 9.294

NC(Cc1ccccc1)CC(F)(F)F

[NH3+]C(Cc1ccccc1)CC(F)(F)F: N | 9.544

NC(Cc1ccccc1)CC1CC1

[NH3+]C(Cc1ccccc1)CC1CC1: N | 9.933

NCC(N)CC(F)(F)F

NCC([NH3+])CC(F)(F)F: N | 9.675
NC(C[NH3+])CC(F)(F)F: N | 9.673

NCC(N)CC1CC1

NCC([NH3+])CC1CC1: N | 10.072
NC(C[NH3+])CC1CC1: N | 10.024

NCC(N)CCO

NCC([NH3+])CCO: N | 10.235
NC(C[NH3+])CCO: N | 10.185

NCC(N)CCl

NC(C[NH3+])CCl: N | 9.794
NCC([NH3+])CCl: N | 9.783

NCCC(N)CC(N)=O

NCCC([NH3+])CC(N)=O: N | 10.541
NC(=O)CC(N)CC[NH3+]: N | 10.364